## Reaction thermochemistry (computed, gas phase, 298.15 K, ±1.7 to 4 kJ/mol)

reaction: type; reaction enthalpy (kJ/mol); Gibbs energy of reaction (kJ/mol)
CC(=O)OCNCC(C)(C)C + methane (C) ⇌ ethane (CC) + CC(C)(C)CNCOC=O: exchange of groups with methane; 45.2; 43.6
CC(=O)OCNCC(C)(C)C + water (O) ⇌ acetic acid (CC(=O)O) + CC(C)(C)CNCO: hydrolysis of the C(=O)-O bond; 22.4; 14.6
CN(CC(N)=O)C(=O)Cc1ccccc1 + methane (C) ⇌ ethylbenzene (CCc1ccccc1) + CN(C=O)CC(N)=O: exchange of groups with methane; 28.2; 16.2
CN(CC(N)=O)C(=O)Cc1ccccc1 + nitric acid (O[N+](=O)[O-]) ⇌ CN(CC(N)=O)C(=O)Cc1cccc([N+](=O)[O-])c1 + water (O): nitration of the aromatic ring with nitric acid; -124.6; -118.8
N#CCC1CC1C(F)F + chlorine (ClCl) ⇌ N#CC(Cl)C1CC1C(F)F + hydrogen chloride (Cl): chlorination of a saturated carbon; -99.1; -96.6
N#CCC1CC1C(F)F + chlorine (ClCl) ⇌ N#CCC1C(Cl)C1C(F)F + hydrogen chloride (Cl): chlorination of a saturated carbon; -106.9; -105.7
OC1CCCCNC1 + chlorine (ClCl) ⇌ OC1(Cl)CCCCNC1 + hydrogen chloride (Cl): chlorination of a saturated carbon; -140.1; -136.9
OC1CCCCNC1 ⇌ C1=CNCCCC1 + water (O): loss of water; 27.5; -23.5
CS(=O)(=O)c1cccc(C(=O)NCCN)c1 + nitric acid (O[N+](=O)[O-]) ⇌ CS(=O)(=O)c1cc(C(=O)NCCN)ccc1[N+](=O)[O-] + water (O): nitration of the aromatic ring with nitric acid; -88.9; -81.2
CS(=O)(=O)c1cccc(C(=O)NCCN)c1 + chlorine (ClCl) ⇌ CS(=O)(=O)c1cccc(C(=O)NC(Cl)CN)c1 + hydrogen chloride (Cl): chlorination of a saturated carbon; -131.1; -126.6
CC(=O)NCCCCO + methane (C) ⇌ 1-butanol (CCCCO) + N-methylacetamide (CNC(C)=O): exchange of groups with methane; 34.8; 14.3
CC(=O)NCCCCO ⇌ CC(=O)NCCCC=O + hydrogen ([H][H]): loss of hydrogen from the alcohol; 75.5; 35.6
CCc1cc(SC)oc1C + chlorine (ClCl) ⇌ CSc1cc(CCCl)c(C)o1 + hydrogen chloride (Cl): chlorination of a saturated carbon; -121.8; -117.9
CCc1cc(SC)oc1C + nitric acid (O[N+](=O)[O-]) ⇌ CCc1c(C)oc(SC)c1[N+](=O)[O-] + water (O): nitration of the aromatic ring with nitric acid; -123.0; -112.8
Cc1cc2cccc(C(=O)O)c2[nH]1 + chlorine (ClCl) ⇌ Cc1cc2cc(Cl)cc(C(=O)O)c2[nH]1 + hydrogen chloride (Cl): chlorination of the aromatic ring; -120.4; -118.6
CC(=O)OCCC(C)O ⇌ C=CCCOC(C)=O + water (O): loss of water; 65.3; 14.1
CC(=O)OCCC(C)O + water (O) ⇌ acetic acid (CC(=O)O) + CC(O)CCO: hydrolysis of the C(=O)-O bond; 23.8; 15.2
OCC(Cl)Br ⇌ O=CC(Cl)Br + hydrogen ([H][H]): loss of hydrogen from the alcohol; 93.7; 55.6
OCC(Cl)Br + methane (C) ⇌ ethanol (CCO) + ClCBr: exchange of groups with methane; 30.6; 20.6
CS(=O)(=O)c1cccnc1Cl + chlorine (ClCl) ⇌ CS(=O)(=O)c1ccc(Cl)nc1Cl + hydrogen chloride (Cl): chlorination of the aromatic ring; -123.1; -120.9
CS(=O)(=O)c1cccnc1Cl + nitric acid (O[N+](=O)[O-]) ⇌ CS(=O)(=O)c1c([N+](=O)[O-])ccnc1Cl + water (O): nitration of the aromatic ring with nitric acid; -71.7; -65.2
C=CC(OC=CCC(=O)O)c1cccs1 + bromine (BrBr) ⇌ O=C(O)CC=COC(c1cccs1)C(Br)CBr: addition of bromine to the C=C bond; -119.1; -68.8
C=CC(OC=CCC(=O)O)c1cccs1 + methanol (CO) ⇌ C=CC(OC=CCC(=O)OC)c1cccs1 + water (O): esterification with methanol; -18.0; -13.2